A relaxed molecule: calculated positions (nm); atoms in no particular order

atom,x (nm),y (nm),z (nm)
C1,0.0327,-0.0613,-0.1088
C2,0.0256,0.1449,0.0290
H3,-0.0925,0.0890,-0.2057
H4,0.1298,-0.2259,0.2875
H5,-0.0141,-0.1250,0.2579
O6,-0.0522,0.3079,0.1854
O7,0.0422,0.2369,-0.0486
C8,0.0669,0.0050,0.0033
C9,-0.0853,-0.0869,-0.3202
H10,-0.0469,-0.1876,-0.3306
H11,-0.1495,-0.0497,-0.3987
H12,-0.0146,0.3520,0.1075
C13,-0.0435,0.1770,0.1629
C14,0.0678,-0.1788,0.2115
O15,-0.0904,0.0938,0.2351
H16,0.0309,-0.2546,0.1430
H17,0.0710,-0.1621,-0.1209
C18,-0.0541,-0.0117,-0.2140
S19,0.1761,-0.0632,0.1245

Bonds of each atom but hydrogen, with their lengths:
C1: C8 0.1347, H17 0.1085, C18 0.1451
C2: O7 0.1215, C8 0.1481, C13 0.1541
O6: H12 0.0971, C13 0.1331
O7: C2 0.1215
C8: C1 0.1347, C2 0.1481, S19 0.1768
C9: H10 0.1083, H11 0.1080, C18 0.1338
C13: C2 0.1541, O6 0.1331, O15 0.1197
C14: H4 0.1088, H5 0.1084, H16 0.1086, S19 0.1807
O15: C13 0.1197
C18: C1 0.1451, H3 0.1081, C9 0.1338
S19: C8 0.1768, C14 0.1807

Double bonds: C1=C8, C2=O7, C9=C18, C13=O15

SMILES: C=C/C=C(/SC)C(=O)C(=O)O

Atoms in the order of the SMILES: C9, C18, C1, C8, S19, C14, C2, O7, C13, O15, O6